Calculated reaction thermochemistry (gas phase, 298.15 K, ±3 kJ/mol)

reaction: type | heat of reaction (kJ/mol)
- ClC1CCNC2NCSC12 + Cl -> C1CNC2NCSC2C1 + ClCl: reverse of the chlorination of a saturated carbon | 121
- ClC1CNC2NCSC2C1 + Cl -> C1CNC2NCSC2C1 + ClCl: reverse of the chlorination of a saturated carbon | 134
- O=S1CNC2NCCCC21 + O -> C1CNC2NCSC2C1 + OO: reverse of the oxidation of the sulfur atom with hydrogen peroxide | 205